Isomers (computed, isolated molecules, 298.15 K)

C3H12BO3PSi (±1.7 kJ/mol):

| isomer | ΔH relative to the lowest isomer listed (kJ/mol) |
| --- | --- |
| CP(C)CO[SiH2]B(O)O | 59 |
| CP(C)[SiH2]OCB(O)O | 0 |

C11H18O (±0.9 kJ/mol):

| isomer | ΔH relative to the lowest isomer listed (kJ/mol) |
| --- | --- |
| CC[C@H]1CC[C@@H](C2CCC2)C1=O | 1 |
| CC[C@H]1CC[C@H](C2CCC2)C1=O | 0 |

C15H14 (±1 kJ/mol):

| isomer | ΔH relative to the lowest isomer listed (kJ/mol) |
| --- | --- |
| c1ccc([C@H]2C[C@@H]2c2ccccc2)cc1 | 2 |
| c1ccc([C@@H]2C[C@@H]2c2ccccc2)cc1 | 0 |

C9H19BrO (±2 kJ/mol):

| isomer | ΔH relative to the lowest isomer listed (kJ/mol) |
| --- | --- |
| COC[C@H](Br)CCC(C)(C)C | 44 |
| COCCC[C@H](Br)C(C)(C)C | 43 |
| CC(C)(C)[C@H](Br)CCCCO | 7 |
| CC(C)(C)CC[C@H](Br)CCO | 0 |

C13H20NO2P (±3 kJ/mol):

| isomer | ΔH relative to the lowest isomer listed (kJ/mol) |
| --- | --- |
| CO/C(Cc1ccc(OC)cc1)=N/CP(C)C | 157 |
| CO/C(CP(C)C)=N/Cc1ccc(OC)cc1 | 154 |
| C[C@H](CP(C)C)OC(=O)Cc1ccc(N)cc1 | 0 |

C6H7NO3 (±1.9 kJ/mol):

| isomer | ΔH relative to the lowest isomer listed (kJ/mol) |
| --- | --- |
| C=CC[C@](O)(C#N)C(=O)O | 39 |
| CC(=O)COC(=O)CC#N | 5 |
| CC(=O)OCC(=O)CC#N | 0 |

C11H8F4O (±1.1 kJ/mol):

| isomer | ΔH relative to the lowest isomer listed (kJ/mol) |
| --- | --- |
| C=C(/C=C\OC(F)(F)F)c1ccc(F)cc1 | 6 |
| C=C(/C=C/OC(F)(F)F)c1ccc(F)cc1 | 0 |

C10H9NO (±2 kJ/mol):

| isomer | ΔH relative to the lowest isomer listed (kJ/mol) |
| --- | --- |
| C=Cc1ccc2c(O)c[nH]c2c1 | 85 |
| Oc1ccc(-c2ccccc2)[nH]1 | 44 |
| Cc1c[nH]c2cc(C=O)ccc12 | 12 |
| CC(=O)c1ccc2cc[nH]c2c1 | 0 |